Isomers (computed, isolated molecules, 298.15 K)

C9H6F2N2 (±2 kJ/mol)

isomer: relative enthalpy (kJ/mol)
FC(F)c1ncnc2ccccc12: 0.0
FC(F)c1nncc2ccccc12: 87.6
FC(F)c1ccc2ccnnc2c1: 99.2
C#CCC(F)(F)n1cncc1C#C: 345.5

C7H9NOS (±0.8 kJ/mol)

C=C[C@@H](S)O/C=C\CC#N: 0.0
C=C[C@@H](S)O/C=C/CC#N: 2.8

C8H11BrO (±1.9 kJ/mol)

C=C[C@@H]1C[C@@H](Br)CCC1=O: 0.0
CC(C)(C)c1ccc(Br)o1: 16.2
CC(C)(C)c1cocc1Br: 27.4
C#C[C@@H]1CCOC[C@H](Br)C1: 171.3

C13H24F4O2S2Si (±1.3 kJ/mol)

CCC[Si](C)(C)[C@@]1(OCC)SC[C@](S)(OC(F)(F)F)C[C@@H]1F: 0.0
CCC[Si](C)(C)[C@@]1(OCC)SC[C@@](S)(OC(F)(F)F)C[C@@H]1F: 1.3
CCC[Si](C)(C)[C@@]1(OCC)SC[C@](S)(OC(F)(F)F)C[C@H]1F: 15.4
CCC[Si](C)(C)[C@@]1(OCC)SC[C@@](S)(OC(F)(F)F)C[C@H]1F: 17.3

C14H21N5OS3 (±1.4 kJ/mol)

C1CS[C@@H]2CCC[C@]2(OC[C@@H]2CC[C@@H](/N=N/c3nnns3)S2)C1: 0.0
C1CS[C@@H]2CCC[C@@]2(OC[C@H]2CC[C@H](/N=N/c3nnns3)S2)C1: 9.6
C1CS[C@@H]2CCC[C@@]2(OC[C@@H]2CC[C@H](/N=N\c3nnns3)S2)C1: 24.8

C8H12ClP (±0.8 kJ/mol)

CP(C)/C=C/C=C/C=C\Cl: 0.0
CP(C)/C=C/C=C/C=C/Cl: 1.7
CP(C)/C=C/C=C\C=C/Cl: 6.3
CP(C)/C=C/C=C\C=C\Cl: 7.8

C11H10F3N5O (±1.3 kJ/mol)

FC(F)(F)O/N=C/c1ccnc(CCn2cncn2)c1: 0.0
FC(F)(F)O/N=C\c1ccnc(CCn2cncn2)c1: 10.2

C6H14S (±1.4 kJ/mol)

CCC(C)(C)CS: 0.0
CSCC(C)(C)C: 5.9
CCC(C)(C)SC: 6.5
CC(C)CCCS: 9.1
CCCCCCS: 14.5
CCC[C@@H](C)SC: 16.4
CC[C@@H](C)CSC: 16.6
CCCSCCC: 19.9